# Calculated deprotonation enthalpies of C=CC(Br)OC(=O)CC=O (gas phase, 298.15 K, ±2 kJ/mol)

ion formed	atom	deprotonation enthalpy (kJ/mol)
C=CC(Br)OC(=O)[CH-]C=O	C	1370